# Acidities (calculated, gas phase, 298.15 K, machine-learned potential, ±0.5 kcal/mol)

## Nc1cccc(CCC=O)c1

ion formed	atom	deprotonation enthalpy (kcal/mol)
Nc1cccc(C[CH-]C=O)c1	C	358.4
[NH-]c1cccc(CCC=O)c1	N	362.5

## Nc1cccc(CCCO)c1

ion formed	atom	deprotonation enthalpy (kcal/mol)
[NH-]c1cccc(CCCO)c1	N	362.2
Nc1cccc(CCC[O-])c1	O	370.6

## Nc1cccc(CCCc2ccccc2)c1

ion formed	atom	deprotonation enthalpy (kcal/mol)
[NH-]c1cccc(CCCc2ccccc2)c1	N	364.8